Bond lengths and angles (calculated, isolated molecules, atoms numbered as in the SMILES, hydrogens last):

**Cc1[nH]ccc1/C=C(\[Si@](C)(CN(C)C)CP(C)C)S(C)(=O)=O**

bond: length (Å)
C1-C2: 1.490
C2:N3: 1.359
N3:C4: 1.376
C4:C5: 1.365
C5:C6: 1.436
C6-C7: 1.443
C7=C8: 1.356
C8-Si9: 1.890
Si9-C10: 1.863
Si9-C11: 1.897
C11-N12: 1.462
N12-C13: 1.454
N12-C14: 1.452
Si9-C15: 1.893
C15-P16: 1.839
P16-C17: 1.837
P16-C18: 1.837
C8-S19: 1.763
S19-C20: 1.770
S19=O21: 1.439
S19=O22: 1.439
C6:C2: 1.393

angle: value (degrees)
C1-C2-N3: 121.4
C1-C2-C6: 131.1
N3-C2-C6: 107.5
C2-N3-C4: 110.4
N3-C4-C5: 107.9
C4-C5-C6: 107.5
C5-C6-C7: 132.7
C5-C6-C2: 106.7
C7-C6-C2: 120.6
C6-C7-C8: 131.5
C7-C8-Si9: 127.4
C7-C8-S19: 112.7
Si9-C8-S19: 119.9
C8-Si9-C10: 113.4

**Cc1[nH]cnc1[C@](C)(CC(C)(C)C)O[C@@H](Cl)N(C)C**

bond: length (Å)
C1-C2: 1.488
C2:N3: 1.374
N3:C4: 1.359
C4:N5: 1.309
N5:C6: 1.382
C6-C7: 1.505
C7-C8: 1.518
C7-C9: 1.534
C9-C10: 1.543
C10-C11: 1.532
C10-C12: 1.531
C10-C13: 1.528
C7-O14: 1.470
O14-C15: 1.363
C15-Cl16: 1.924
C15-N17: 1.394
N17-C18: 1.451
N17-C19: 1.453
C6:C2: 1.374

angle: value (degrees)
C1-C2-N3: 121.7
C1-C2-C6: 133.7
N3-C2-C6: 104.6
C2-N3-C4: 108.1
N3-C4-N5: 111.4
C4-N5-C6: 105.5
N5-C6-C7: 121.4
N5-C6-C2: 110.5
C7-C6-C2: 128.2
C6-C7-C8: 111.4
C6-C7-C9: 113.0
C6-C7-O14: 108.9
C8-C7-C9: 113.6
C8-C7-O14: 108.3

**Cc1[nH]cnc1NC(=O)N[C@]1(N)CCNCS[C@@]1(C)C(C)C**

bond: length (Å)
C1-C2: 1.486
C2:N3: 1.383
N3:C4: 1.349
C4:N5: 1.315
N5:C6: 1.373
C6-N7: 1.390
N7-C8: 1.393
C8=O9: 1.228
C8-N10: 1.347
N10-C11: 1.483
C11-N12: 1.453
C11-C13: 1.551
C13-C14: 1.534
C14-N15: 1.455
N15-C16: 1.435
C16-S17: 1.833
S17-C18: 1.847
C18-C19: 1.536
C18-C20: 1.560
C20-C21: 1.530
C20-C22: 1.535
C6:C2: 1.373
C18-C11: 1.571

angle: value (degrees)
C1-C2-N3: 123.4
C1-C2-C6: 132.6
N3-C2-C6: 104.0
C2-N3-C4: 108.2
N3-C4-N5: 111.4
C4-N5-C6: 105.3
N5-C6-N7: 122.5
N5-C6-C2: 111.1
N7-C6-C2: 126.5
C6-N7-C8: 129.8
N7-C8-O9: 118.5
N7-C8-N10: 116.3
O9-C8-N10: 125.2
C8-N10-C11: 122.1

**Cc1[nH]nc(C#N)c1OCNN**

bond: length (Å)
C1-C2: 1.485
C2:N3: 1.358
N3:N4: 1.336
N4:C5: 1.334
C5-C6: 1.424
C6#N7: 1.158
C5:C8: 1.416
C8-O9: 1.354
O9-C10: 1.460
C10-N11: 1.410
N11-N12: 1.422
C8:C2: 1.378

angle: value (degrees)
C1-C2-N3: 124.2
C1-C2-C8: 130.8
N3-C2-C8: 104.9
C2-N3-N4: 114.6
N3-N4-C5: 103.7
N4-C5-C6: 122.1
N4-C5-C8: 111.5
C6-C5-C8: 126.4
C5-C6-N7: 175.2
C5-C8-O9: 128.0
C5-C8-C2: 105.2
O9-C8-C2: 126.7
C8-O9-C10: 114.2
O9-C10-N11: 110.9

**Cc1[nH]nc(C(=O)c2n[nH]c(/C=N/O)n2)c1B(O)O**

bond: length (Å)
C1-C2: 1.489
C2:N3: 1.355
N3:N4: 1.333
N4:C5: 1.335
C5-C6: 1.469
C6=O7: 1.221
C6-C8: 1.488
C8:N9: 1.326
N9:N10: 1.342
N10:C11: 1.348
C11-C12: 1.451
C12=N13: 1.277
N13-O14: 1.387
C11:N15: 1.318
C5:C16: 1.428
C16-B17: 1.559
B17-O18: 1.350
B17-O19: 1.371
C16:C2: 1.386
N15:C8: 1.362

angle: value (degrees)
C1-C2-N3: 121.2
C1-C2-C16: 132.2
N3-C2-C16: 106.5
C2-N3-N4: 114.2
N3-N4-C5: 103.7
N4-C5-C6: 118.8
N4-C5-C16: 112.6
C6-C5-C16: 128.6
C5-C6-O7: 122.5
C5-C6-C8: 119.0
O7-C6-C8: 118.4
C6-C8-N9: 123.0
C6-C8-N15: 121.8
N9-C8-N15: 115.0

**Cc1[nH]nc(C(=O)c2n[nH]c(/C=N\O)n2)c1B(O)O**

bond: length (Å)
C1-C2: 1.489
C2:N3: 1.355
N3:N4: 1.333
N4:C5: 1.334
C5-C6: 1.468
C6=O7: 1.220
C6-C8: 1.491
C8:N9: 1.328
N9:N10: 1.337
N10:C11: 1.350
C11-C12: 1.452
C12=N13: 1.280
N13-O14: 1.400
C11:N15: 1.325
C5:C16: 1.427
C16-B17: 1.559
B17-O18: 1.371
B17-O19: 1.350
C16:C2: 1.386
N15:C8: 1.355

angle: value (degrees)
C1-C2-N3: 121.3
C1-C2-C16: 132.2
N3-C2-C16: 106.5
C2-N3-N4: 114.2
N3-N4-C5: 103.7
N4-C5-C6: 118.4
N4-C5-C16: 112.6
C6-C5-C16: 129.0
C5-C6-O7: 122.8
C5-C6-C8: 118.3
O7-C6-C8: 118.9
C6-C8-N9: 120.3
C6-C8-N15: 124.6
N9-C8-N15: 115.0